Electron affinities of radicals (computed, isolated molecules, 298.15 K, ±2 kJ/mol)

radical,anion,electron affinity (kJ/mol)
CC(C)CNc1cccc(C[NH])c1,CC(C)CNc1cccc(C[NH-])c1,98
CC(C)C[N]c1cccc(CN)c1,CC(C)C[N-]c1cccc(CN)c1,174
O=C(O)c1ccc2c(c1)[N]C=N2,O=C(O)c1ccc2nc[n-]c2c1,348
[O]C(=O)c1ccc2nc[nH]c2c1,O=C([O-])c1ccc2nc[nH]c2c1,349